# Calculated bond strengths of COCC=NCNC(C)=O (isolated molecules, 298.15 K, from a machine-learned potential, ±0.5 kcal/mol)

| bond | radicals formed | bond dissociation enthalpy (kcal/mol) |
| --- | --- | --- |
| C-O | [CH3] + CC(=O)NCN=CC[O] | 84.2 |
| C-O | C[O] + [CH2]C=NCNC(C)=O | 73.9 |
| C-C | [CH2]OC + [CH]=NCNC(C)=O | 88.3 |
| C-N | COCC=[N] + [CH2]NC(C)=O | 70.9 |
| C-N | [CH2]N=CCOC + CC([NH])=O | 86.1 |
| C-N | COCC=NC[NH] + C[C]=O | 97.1 |
| C-C | COCC=NCN[C]=O + [CH3] | 89.0 |
| C-H | [CH2]OCC=NCNC(C)=O + [H] | 97.4 |
| C-H | CO[CH]C=NCNC(C)=O + [H] | 83.0 |
| C-H | COC[C]=NCNC(C)=O + [H] | 99.0 |
| C-H | COCC=N[CH]NC(C)=O + [H] | 80.1 |
| N-H | COCC=NC[N]C(C)=O + [H] | 108.7 |
| C-H | [CH2]C(=O)NCN=CCOC + [H] | 98.4 |